# Enthalpies of isomers of C8H11NO, computed (gas phase, 298.15 K, from a machine-learned potential, ±0.2 kcal/mol)

isomer,relative enthalpy (kcal/mol)
CC[C@H]1N[C@@H]1c1ccco1,0.0
CC[C@H]1N[C@H]1c1ccco1,0.7